Reaction enthalpies from bond strengths (calculated, gas phase, 298.15 K, bond dissociation enthalpies in kJ/mol, ±2 kJ/mol)

C=CCCC(=N)N + ClCl → N=C(N)CCl + C=CCCl; broken C-C in C=CCCC(=N)N 284.1, Cl-Cl in ClCl 242.0; formed C-Cl in N=C(N)CCl 320.0, C-Cl in C=CCCl 290.4; ΔH 526.1 - 610.4 = -84.3 kJ/mol

CC(=O)CC(=N)N + OO → CC(=O)CO + N=C(N)O; broken C-C in CC(=O)CC(=N)N 354.3, O-O in OO 209.5; formed C-O in CC(=O)CO 378.1, C-O in N=C(N)O 448.6; ΔH 563.8 - 826.7 = -262.9 kJ/mol

CSCC(=N)N + CCl → CC(=N)N + CSCCl; broken C-C in CSCC(=N)N 350.7, C-Cl in CCl 349.7; formed C-C in CC(=N)N 379.4, C-Cl in CSCCl 318.0; ΔH 700.4 - 697.4 = 3.0 kJ/mol